## Reaction thermochemistry, calculated (isolated molecules, 298.15 K, ±3 kJ/mol)

reaction: type | heat of reaction (kJ/mol) | Gibbs energy of reaction (kJ/mol) | log10 K
CS(=O)(=O)CC=NCC(=O)O + chlorine (ClCl) → O=C(O)CN=CCS(=O)(=O)CCl + hydrogen chloride (Cl): chlorination of a saturated carbon | -89 | -86 | 15.0
NCc1conc1Br + chlorine (ClCl) → NC(Cl)c1conc1Br + hydrogen chloride (Cl): chlorination of a saturated carbon | -134 | -131 | 22.9
CC(=O)C(O)CCO → CC(=O)C(=O)CCO + hydrogen ([H][H]): loss of hydrogen from the alcohol | 81 | 42 | -7.4
NC(=O)CC(=O)NCC1CC1 + water (O) → NC(=O)CC(=O)O + aminomethylcyclopropane (NCC1CC1): hydrolysis of the C(=O)-N bond | 36 | 29 | -5.1
CC(C)(C)NC(=O)O + methanol (CO) → COC(=O)NC(C)(C)C + water (O): esterification with methanol | -17 | -12 | 2.2
CC(=O)NCNC(=O)C(CN)CC1CC1 + hydrogen ([H][H]) → CCCCC(CN)C(=O)NCNC(C)=O: opening of the three-membered ring with hydrogen | -151 | -123 | 21.6
CC(=O)NN1CCN(C#N)CC1 + methane (C) → ethane (CC) + N#CN1CCN(NC=O)CC1: exchange of groups with methane | 38 | 37 | -6.5
CC=Cc1cccc(C(C)(C)C)c1 + hydrogen ([H][H]) → CCCc1cccc(C(C)(C)C)c1: hydrogenation of the C=C bond | -108 | -70 | 12.3